## Conformers, calculated (isolated molecules, atoms numbered as in the SMILES, hydrogens last, from a machine-learned potential, ±0.004 eV)

### OB(OC(F)(F)F)c1cnon1

conformer: shape, energy above the lowest (eV)
1: H13-O1-B2-O3 -180°; O1-B2-O3-C4 1°; B2-O3-C4-F5 -61°; O1-B2-C8-C9 180°, 0.000
2: H13-O1-B2-O3 0°; O1-B2-O3-C4 -180°; B2-O3-C4-F5 180°; O1-B2-C8-C9 1°, 0.129
3: H13-O1-B2-O3 -176°; O1-B2-O3-C4 -174°; B2-O3-C4-F5 48°; O1-B2-C8-C9 53°, 0.278

14
OB(OC(F)(F)F)c1cnon1 conformer 1, 0.000 eV
O 1.74 -0.57 -0.50
B 0.48 -0.21 -0.19
O -0.60 -0.85 -0.74
C -0.49 -1.89 -1.60
F 0.15 -1.54 -2.71
F 0.14 -2.92 -1.06
F -1.71 -2.28 -1.94
C 0.15 0.95 0.80
C -1.07 1.51 1.28
N -0.80 2.47 2.11
O 0.56 2.54 2.17
N 1.13 1.60 1.37
H 2.40 -0.04 -0.04
H -2.08 1.24 1.04

14
OB(OC(F)(F)F)c1cnon1 conformer 2, 0.129 eV
O -1.89 0.60 -0.97
B -0.90 0.24 -0.13
O -1.22 0.14 1.21
C -0.42 -0.20 2.24
F -1.14 -0.16 3.35
F 0.07 -1.43 2.10
F 0.59 0.65 2.37
C 0.49 -0.02 -0.79
C 0.80 0.11 -2.18
N 2.05 -0.18 -2.37
O 2.54 -0.49 -1.13
N 1.58 -0.39 -0.18
H -2.72 0.75 -0.52
H 0.16 0.39 -3.00

14
OB(OC(F)(F)F)c1cnon1 conformer 3, 0.278 eV
O -1.26 -1.71 1.05
B -0.69 -0.85 0.19
O -0.75 -1.25 -1.12
C -0.15 -0.63 -2.16
F 1.12 -0.34 -1.90
F -0.19 -1.44 -3.20
F -0.78 0.49 -2.48
C 0.01 0.47 0.69
C 1.02 0.64 1.68
N 1.27 1.91 1.82
O 0.44 2.55 0.96
N -0.33 1.66 0.27
H -1.28 -1.40 1.96
H 1.56 -0.09 2.25

### CC(=O)N[C@H]1C[C@H]([N+](=O)[O-])S[C@H]2SCCC[C@H]21

1: C1-C2-N4-C5 177°; C2-N4-C5-C6 158°; C6-C7-N8-O9 -84°; N4 on C5 equatorial; N8 on C7 axial; S13 on C12 equatorial; C16 on C17 axial; S11 on C12 axial; C5 on C17 equatorial, 0.000
2: C1-C2-N4-C5 178°; C2-N4-C5-C6 -41°; C6-C7-N8-O9 -72°; N4 on C5 equatorial; N8 on C7 axial; S13 on C12 equatorial; C16 on C17 axial; S11 on C12 axial; C5 on C17 equatorial, 0.052
3: C1-C2-N4-C5 -12°; C2-N4-C5-C6 148°; C6-C7-N8-O9 105°; N4 on C5 equatorial; N8 on C7 axial; S13 on C12 equatorial; C16 on C17 axial; S11 on C12 axial; C5 on C17 equatorial, 0.088
4: C1-C2-N4-C5 12°; C2-N4-C5-C6 94°; C6-C7-N8-O9 103°; N4 on C5 equatorial; N8 on C7 axial; S13 on C12 equatorial; C16 on C17 axial; S11 on C12 axial; C5 on C17 equatorial, 0.102
5: C1-C2-N4-C5 178°; C2-N4-C5-C6 158°; C6-C7-N8-O9 117°, 0.208

### CC(=O)N[C@H]1C[C@H]([N+](=O)[O-])S[C@H]2SCCC[C@@H]21

1: C1-C2-N4-C5 -180°; C2-N4-C5-C6 132°; C6-C7-N8-O9 90°; N4 on C5 equatorial; N8 on C7 axial; S13 on C12 equatorial; C16 on C17 equatorial; S11 on C12 equatorial; C5 on C17 equatorial, 0.000
2: C1-C2-N4-C5 180°; C2-N4-C5-C6 -64°; C6-C7-N8-O9 -74°; N4 on C5 equatorial; N8 on C7 axial; S13 on C12 equatorial; C16 on C17 equatorial; S11 on C12 equatorial; C5 on C17 equatorial, 0.001
3: C1-C2-N4-C5 -180°; C2-N4-C5-C6 80°; C6-C7-N8-O9 -55°, 0.108
4: C1-C2-N4-C5 169°; C2-N4-C5-C6 149°; C6-C7-N8-O9 127°, 0.141